**Calculated electron affinities of radicals (gas phase, 298.15 K, machine-learned potential, ±0.5 kcal/mol)**

radical: anion | electron affinity (kcal/mol)
- Cc1ccc(-c2cccc(C=C[O])c2)cc1: Cc1ccc(-c2cccc(C=C[O-])c2)cc1 | 49.6
- [NH]C(=O)CNC(=O)NCC(=O)O: [NH-]C(=O)CNC(=O)NCC(=O)O | 88.2
- NC(=O)[CH]NC(=O)NCC(=O)O: NC(=O)[CH-]NC(=O)NCC(=O)O | 51.1
- NC(=O)C[N]C(=O)NCC(=O)O: NC(=O)C[N-]C(=O)NCC(=O)O | 80.0
- NC(=O)CNC(=O)[N]CC(=O)O: NC(=O)CNC(=O)[N-]CC(=O)O | 84.4
- NC(=O)CNC(=O)N[CH]C(=O)O: NC(=O)CNC(=O)N[CH-]C(=O)O | 49.6
- NC(=O)CNC(=O)NCC([O])=O: NC(=O)CNC(=O)NCC(=O)[O-] | 100.7
- C1CCC2CC[N]CC2CC1: C1CCC2CC[N-]CC2CC1 | 19.3